Conformers of O=C(Nc1cn[nH]n1)Nc1ncccn1 (computed, isolated molecules, atoms numbered as in the SMILES, hydrogens last, ±0.1 kcal/mol):

conformer,shape,energy above the lowest (kcal/mol)
1,O1-C2-N3-C4 0°; C2-N3-C4-C5 0°; O1-C2-N9-C10 -180°; C2-N9-C10-N11 -180°; hydrogen bond N3-H···N15 1.91 Å,0.00
2,O1-C2-N3-C4 0°; C2-N3-C4-C5 180°; O1-C2-N9-C10 -180°; C2-N9-C10-N11 -180°; hydrogen bond N3-H···N15 1.88 Å,6.08